Calculated enthalpies of isomers (gas phase, 298.15 K)

C3H4F3NOS (±1.7 kJ/mol):

| isomer | relative enthalpy (kJ/mol) |
| --- | --- |
| FC(F)(F)O[C@H]1C[N@]1S | 177 |
| NC(=S)COC(F)(F)F | 0 |
| FC(F)(F)O/C=N\CS | 68 |

C18H28N2O3S (±1.4 kJ/mol):

| isomer | relative enthalpy (kJ/mol) |
| --- | --- |
| C=CN(C[C@H]1CCC[C@H](C#N)[C@H]1OCC)[C@H](O)[C@@H]1SCC[C@@H]1C=O | 0 |
| C=CN(C[C@H]1CCC[C@H](C#N)[C@H]1OCC)[C@H](O)[C@@H]1SCC[C@H]1C=O | 13 |
| C=CN(C[C@H]1CCC[C@H](C#N)[C@H]1OCC)[C@@H](O)[C@H]1SCC[C@@H]1C=O | 1 |
| C=CN(C[C@H]1CCC[C@H](C#N)[C@H]1OCC)[C@H](O)[C@H]1SCC[C@@H]1C=O | 12 |

C9H9FOS (±0.9 kJ/mol):

| isomer | relative enthalpy (kJ/mol) |
| --- | --- |
| O=C[C@H](/C=C/c1cccs1)CF | 0 |
| O=C[C@H](/C=C\c1cccs1)CF | 7 |

C5H8ClFO (±0.8 kJ/mol):

| isomer | relative enthalpy (kJ/mol) |
| --- | --- |
| F[C@H]1CCC[C@H](Cl)O1 | 0 |
| F[C@H]1CCC[C@@H](Cl)O1 | 2 |

C11H11ClO2 (±1 kJ/mol):

| isomer | relative enthalpy (kJ/mol) |
| --- | --- |
| COC(=O)/C=C(\C)c1ccc(Cl)cc1 | 0 |
| COC(=O)/C=C(/C)c1ccc(Cl)cc1 | 9 |

C8H14N2O2 (±2 kJ/mol):

| isomer | relative enthalpy (kJ/mol) |
| --- | --- |
| CC(=O)[C@H]1CCN(CN)C(=O)C1 | 2 |
| CC(=O)NC/C=C\CNC(C)=O | 0 |
| CC(C)(C)CNC(=O)OCC#N | 10 |
| CC(=O)NCC(=O)NCC1CC1 | 33 |

C8H13F4N (±1 kJ/mol):

| isomer | relative enthalpy (kJ/mol) |
| --- | --- |
| C[C@H]1[C@@H](C(F)F)[C@H](N)C[C@H]1C(F)F | 12 |
| C[C@H]1[C@H](C(F)F)[C@H](N)C[C@H]1C(F)F | 12 |
| C[C@H]1[C@H](C(F)F)[C@@H](N)C[C@H]1C(F)F | 8 |
| C[C@H]1[C@H](C(F)F)[C@H](N)C[C@@H]1C(F)F | 0 |

C8H17N3 (±0.9 kJ/mol):

| isomer | relative enthalpy (kJ/mol) |
| --- | --- |
| C=C[C@H]1CCCCN[C@H]1NN | 7 |
| C=C[C@H]1CCCCN[C@@H]1NN | 0 |